Computed torsional energies (gas phase, the rest relaxed at each angle, atoms numbered as in the SMILES, hydrogens last, machine-learned potential, ±0.4 kJ/mol)

**CBNC(C)=O**

B2-N3-C4-C5 angle (degrees),relative energy (kJ/mol)
-165,12
-150,15
-135,21
-120,29
-105,39
-90,42
-75,29
-60,18
-45,10
-30,4
-15,0
0,3
15,0
30,4
45,10
60,18
75,29
90,42
105,39
120,29
135,21
150,15
165,12
180,14

**C/N=N/CS(C)(=O)=O**

N3-C4-S5-C6 angle (degrees),relative energy (kJ/mol)
-165,13
-150,16
-135,18
-120,18
-105,14
-90,8
-75,2
-60,0
-45,3
-30,8
-15,13
0,16
15,13
30,8
45,3
60,0
75,2
90,8
105,14
120,18
135,18
150,16
165,13
180,13

**C#CCC1=CCC1**

C2-C3-C4-C5 angle (degrees),relative energy (kJ/mol)
-165,6
-150,4
-135,2
-120,2
-105,4
-90,6
-75,9
-60,10
-45,8
-30,4
-15,1
0,0
15,1
30,4
45,8
60,10
75,9
90,6
105,4
120,2
135,2
150,4
165,6
180,8

**C=C/C=N/C=C**

C3-N4-C5-C6 angle (degrees),relative energy (kJ/mol)
-165,2
-150,6
-135,11
-120,16
-105,17
-90,15
-75,12
-60,9
-45,9
-30,12
-15,18
0,21
15,18
30,12
45,9
60,9
75,12
90,15
105,17
120,16
135,11
150,6
165,2
180,0